**Bond dissociation enthalpies, computed (isolated molecules, 298.15 K, machine-learned potential, ±2 kJ/mol)**

**NCCC=Cc1cccc(O)c1**

{"bond": "C-C", "radicals_formed": "[CH2]N + [CH2]C=Cc1cccc(O)c1", "bond_dissociation_enthalpy_kj_per_mol": 267.2}
{"bond": "C-H", "radicals_formed": "NC[CH]C=Cc1cccc(O)c1 + hydrogen atom, [H]", "bond_dissociation_enthalpy_kj_per_mol": 345.4}
{"bond": "C-N", "radicals_formed": "amino radical, [NH2] + [CH2]CC=Cc1cccc(O)c1", "bond_dissociation_enthalpy_kj_per_mol": 361.8}
{"bond": "O-H", "radicals_formed": "NCCC=Cc1cccc([O])c1 + hydrogen atom, [H]", "bond_dissociation_enthalpy_kj_per_mol": 366.1}
{"bond": "C-H", "radicals_formed": "N[CH]CC=Cc1cccc(O)c1 + hydrogen atom, [H]", "bond_dissociation_enthalpy_kj_per_mol": 383.2}
{"bond": "N-H", "radicals_formed": "[NH]CCC=Cc1cccc(O)c1 + hydrogen atom, [H]", "bond_dissociation_enthalpy_kj_per_mol": 419.2}
{"bond": "C-C", "radicals_formed": "[CH2]CN + [CH]=Cc1cccc(O)c1", "bond_dissociation_enthalpy_kj_per_mol": 425.6}
{"bond": "C-H", "radicals_formed": "NCCC=[C]c1cccc(O)c1 + hydrogen atom, [H]", "bond_dissociation_enthalpy_kj_per_mol": 437.6}
{"bond": "C-H", "radicals_formed": "NCC[C]=Cc1cccc(O)c1 + hydrogen atom, [H]", "bond_dissociation_enthalpy_kj_per_mol": 450.3}
{"bond": "C-O", "radicals_formed": "NCCC=Cc1c[c]ccc1 + hydroxyl radical, [OH]", "bond_dissociation_enthalpy_kj_per_mol": 465.9}
{"bond": "C-H", "radicals_formed": "NCCC=Cc1c[c]cc(O)c1 + hydrogen atom, [H]", "bond_dissociation_enthalpy_kj_per_mol": 471.1}
{"bond": "C-H", "radicals_formed": "NCCC=Cc1[c]c(O)ccc1 + hydrogen atom, [H]", "bond_dissociation_enthalpy_kj_per_mol": 471.6}
{"bond": "C-H", "radicals_formed": "NCCC=Cc1[c]ccc(O)c1 + hydrogen atom, [H]", "bond_dissociation_enthalpy_kj_per_mol": 473.3}
{"bond": "C-H", "radicals_formed": "NCCC=Cc1cc[c]c(O)c1 + hydrogen atom, [H]", "bond_dissociation_enthalpy_kj_per_mol": 475.0}
{"bond": "C-C", "radicals_formed": "[CH]=CCCN + Oc1c[c]ccc1", "bond_dissociation_enthalpy_kj_per_mol": 488.6}

**NCCC=Cc1cccc([N+](=O)[O-])c1**

{"bond": "C-C", "radicals_formed": "[CH2]N + [CH2]C=Cc1cccc([N+](=O)[O-])c1", "bond_dissociation_enthalpy_kj_per_mol": 269.1}
{"bond": "C-N", "radicals_formed": "NCCC=Cc1c[c]ccc1 + O=[N+][O-]", "bond_dissociation_enthalpy_kj_per_mol": 308.5}
{"bond": "C-H", "radicals_formed": "NC[CH]C=Cc1cccc([N+](=O)[O-])c1 + hydrogen atom, [H]", "bond_dissociation_enthalpy_kj_per_mol": 341.0}
{"bond": "C-N", "radicals_formed": "amino radical, [NH2] + [CH2]CC=Cc1cccc([N+](=O)[O-])c1", "bond_dissociation_enthalpy_kj_per_mol": 362.6}
{"bond": "C-H", "radicals_formed": "N[CH]CC=Cc1cccc([N+](=O)[O-])c1 + hydrogen atom, [H]", "bond_dissociation_enthalpy_kj_per_mol": 383.8}
{"bond": "N-H", "radicals_formed": "[NH]CCC=Cc1cccc([N+](=O)[O-])c1 + hydrogen atom, [H]", "bond_dissociation_enthalpy_kj_per_mol": 418.8}
{"bond": "C-C", "radicals_formed": "[CH2]CN + [CH]=Cc1cccc([N+](=O)[O-])c1", "bond_dissociation_enthalpy_kj_per_mol": 427.9}
{"bond": "C-H", "radicals_formed": "NCCC=[C]c1cccc([N+](=O)[O-])c1 + hydrogen atom, [H]", "bond_dissociation_enthalpy_kj_per_mol": 438.8}
{"bond": "C-H", "radicals_formed": "NCC[C]=Cc1cccc([N+](=O)[O-])c1 + hydrogen atom, [H]", "bond_dissociation_enthalpy_kj_per_mol": 451.3}
{"bond": "C-H", "radicals_formed": "NCCC=Cc1[c]ccc([N+](=O)[O-])c1 + hydrogen atom, [H]", "bond_dissociation_enthalpy_kj_per_mol": 471.8}
{"bond": "C-H", "radicals_formed": "NCCC=Cc1c[c]cc([N+](=O)[O-])c1 + hydrogen atom, [H]", "bond_dissociation_enthalpy_kj_per_mol": 474.6}
{"bond": "C-H", "radicals_formed": "NCCC=Cc1[c]c([N+](=O)[O-])ccc1 + hydrogen atom, [H]", "bond_dissociation_enthalpy_kj_per_mol": 479.8}
{"bond": "C-H", "radicals_formed": "NCCC=Cc1cc[c]c([N+](=O)[O-])c1 + hydrogen atom, [H]", "bond_dissociation_enthalpy_kj_per_mol": 484.9}
{"bond": "C-C", "radicals_formed": "[CH]=CCCN + O=[N+]([O-])c1c[c]ccc1", "bond_dissociation_enthalpy_kj_per_mol": 493.2}

**NCc1cccc(C=CCBr)c1**

{"bond": "C-Br", "radicals_formed": "[CH2]C=Cc1cccc(CN)c1 + bromine atom, [Br]", "bond_dissociation_enthalpy_kj_per_mol": 217.9}
{"bond": "C-N", "radicals_formed": "amino radical, [NH2] + [CH2]c1cccc(C=CCBr)c1", "bond_dissociation_enthalpy_kj_per_mol": 307.3}
{"bond": "C-H", "radicals_formed": "N[CH]c1cccc(C=CCBr)c1 + hydrogen atom, [H]", "bond_dissociation_enthalpy_kj_per_mol": 336.3}
{"bond": "C-H", "radicals_formed": "NCc1cccc(C=C[CH]Br)c1 + hydrogen atom, [H]", "bond_dissociation_enthalpy_kj_per_mol": 345.1}
{"bond": "C-C", "radicals_formed": "[CH2]N + BrCC=Cc1c[c]ccc1", "bond_dissociation_enthalpy_kj_per_mol": 398.9}
{"bond": "N-H", "radicals_formed": "[NH]Cc1cccc(C=CCBr)c1 + hydrogen atom, [H]", "bond_dissociation_enthalpy_kj_per_mol": 421.5}
{"bond": "C-C", "radicals_formed": "[CH]=Cc1cccc(CN)c1 + [CH2]Br", "bond_dissociation_enthalpy_kj_per_mol": 427.9}
{"bond": "C-H", "radicals_formed": "NCc1cccc([C]=CCBr)c1 + hydrogen atom, [H]", "bond_dissociation_enthalpy_kj_per_mol": 436.9}
{"bond": "C-H", "radicals_formed": "NCc1cccc(C=[C]CBr)c1 + hydrogen atom, [H]", "bond_dissociation_enthalpy_kj_per_mol": 460.4}
{"bond": "C-H", "radicals_formed": "NCc1[c]c(C=CCBr)ccc1 + hydrogen atom, [H]", "bond_dissociation_enthalpy_kj_per_mol": 468.9}
{"bond": "C-H", "radicals_formed": "NCc1cc[c]c(C=CCBr)c1 + hydrogen atom, [H]", "bond_dissociation_enthalpy_kj_per_mol": 469.9}
{"bond": "C-H", "radicals_formed": "NCc1c[c]cc(C=CCBr)c1 + hydrogen atom, [H]", "bond_dissociation_enthalpy_kj_per_mol": 471.0}
{"bond": "C-H", "radicals_formed": "NCc1[c]ccc(C=CCBr)c1 + hydrogen atom, [H]", "bond_dissociation_enthalpy_kj_per_mol": 472.3}
{"bond": "C-C", "radicals_formed": "NCc1c[c]ccc1 + [CH]=CCBr", "bond_dissociation_enthalpy_kj_per_mol": 491.8}

**NCc1cccc(C=CCC(F)(F)F)c1**

{"bond": "C-N", "radicals_formed": "amino radical, [NH2] + [CH2]c1cccc(C=CCC(F)(F)F)c1", "bond_dissociation_enthalpy_kj_per_mol": 306.4}
{"bond": "C-H", "radicals_formed": "N[CH]c1cccc(C=CCC(F)(F)F)c1 + hydrogen atom, [H]", "bond_dissociation_enthalpy_kj_per_mol": 336.3}
{"bond": "C-C", "radicals_formed": "[CH2]C=Cc1cccc(CN)c1 + F[C](F)F", "bond_dissociation_enthalpy_kj_per_mol": 342.7}
{"bond": "C-H", "radicals_formed": "NCc1cccc(C=C[CH]C(F)(F)F)c1 + hydrogen atom, [H]", "bond_dissociation_enthalpy_kj_per_mol": 347.4}
{"bond": "C-C", "radicals_formed": "[CH2]N + FC(F)(F)CC=Cc1c[c]ccc1", "bond_dissociation_enthalpy_kj_per_mol": 399.0}
{"bond": "N-H", "radicals_formed": "[NH]Cc1cccc(C=CCC(F)(F)F)c1 + hydrogen atom, [H]", "bond_dissociation_enthalpy_kj_per_mol": 419.1}
{"bond": "C-H", "radicals_formed": "NCc1cccc([C]=CCC(F)(F)F)c1 + hydrogen atom, [H]", "bond_dissociation_enthalpy_kj_per_mol": 437.1}
{"bond": "C-C", "radicals_formed": "[CH]=Cc1cccc(CN)c1 + [CH2]C(F)(F)F", "bond_dissociation_enthalpy_kj_per_mol": 438.8}
{"bond": "C-H", "radicals_formed": "NCc1cccc(C=[C]CC(F)(F)F)c1 + hydrogen atom, [H]", "bond_dissociation_enthalpy_kj_per_mol": 459.3}
{"bond": "C-H", "radicals_formed": "NCc1[c]c(C=CCC(F)(F)F)ccc1 + hydrogen atom, [H]", "bond_dissociation_enthalpy_kj_per_mol": 468.9}
{"bond": "C-H", "radicals_formed": "NCc1cc[c]c(C=CCC(F)(F)F)c1 + hydrogen atom, [H]", "bond_dissociation_enthalpy_kj_per_mol": 469.8}
{"bond": "C-H", "radicals_formed": "NCc1c[c]cc(C=CCC(F)(F)F)c1 + hydrogen atom, [H]", "bond_dissociation_enthalpy_kj_per_mol": 470.9}
{"bond": "C-H", "radicals_formed": "NCc1[c]ccc(C=CCC(F)(F)F)c1 + hydrogen atom, [H]", "bond_dissociation_enthalpy_kj_per_mol": 472.7}
{"bond": "C-C", "radicals_formed": "NCc1c[c]ccc1 + [CH]=CCC(F)(F)F", "bond_dissociation_enthalpy_kj_per_mol": 490.1}
{"bond": "C-F", "radicals_formed": "NCc1cccc(C=CC[C](F)F)c1 + fluorine atom, [F]", "bond_dissociation_enthalpy_kj_per_mol": 535.2}

**NCc1cccc(C=CCC=O)c1**

{"bond": "C-C", "radicals_formed": "[CH2]C=Cc1cccc(CN)c1 + formyl radical, [CH]=O", "bond_dissociation_enthalpy_kj_per_mol": 267.2}
{"bond": "C-N", "radicals_formed": "amino radical, [NH2] + [CH2]c1cccc(C=CCC=O)c1", "bond_dissociation_enthalpy_kj_per_mol": 306.5}
{"bond": "C-H", "radicals_formed": "NCc1cccc(C=C[CH]C=O)c1 + hydrogen atom, [H]", "bond_dissociation_enthalpy_kj_per_mol": 315.5}
{"bond": "C-H", "radicals_formed": "N[CH]c1cccc(C=CCC=O)c1 + hydrogen atom, [H]", "bond_dissociation_enthalpy_kj_per_mol": 335.5}
{"bond": "C-H", "radicals_formed": "NCc1cccc(C=CC[C]=O)c1 + hydrogen atom, [H]", "bond_dissociation_enthalpy_kj_per_mol": 372.4}
{"bond": "C-C", "radicals_formed": "[CH]=Cc1cccc(CN)c1 + [CH2]C=O", "bond_dissociation_enthalpy_kj_per_mol": 395.3}
{"bond": "C-C", "radicals_formed": "[CH2]N + O=CCC=Cc1c[c]ccc1", "bond_dissociation_enthalpy_kj_per_mol": 398.0}
{"bond": "N-H", "radicals_formed": "[NH]Cc1cccc(C=CCC=O)c1 + hydrogen atom, [H]", "bond_dissociation_enthalpy_kj_per_mol": 420.7}
{"bond": "C-H", "radicals_formed": "NCc1cccc([C]=CCC=O)c1 + hydrogen atom, [H]", "bond_dissociation_enthalpy_kj_per_mol": 436.6}
{"bond": "C-H", "radicals_formed": "NCc1cccc(C=[C]CC=O)c1 + hydrogen atom, [H]", "bond_dissociation_enthalpy_kj_per_mol": 456.1}
{"bond": "C-H", "radicals_formed": "NCc1[c]c(C=CCC=O)ccc1 + hydrogen atom, [H]", "bond_dissociation_enthalpy_kj_per_mol": 468.1}
{"bond": "C-H", "radicals_formed": "NCc1cc[c]c(C=CCC=O)c1 + hydrogen atom, [H]", "bond_dissociation_enthalpy_kj_per_mol": 469.6}
{"bond": "C-H", "radicals_formed": "NCc1c[c]cc(C=CCC=O)c1 + hydrogen atom, [H]", "bond_dissociation_enthalpy_kj_per_mol": 471.1}
{"bond": "C-H", "radicals_formed": "NCc1[c]ccc(C=CCC=O)c1 + hydrogen atom, [H]", "bond_dissociation_enthalpy_kj_per_mol": 471.7}
{"bond": "C-C", "radicals_formed": "NCc1c[c]ccc1 + [CH]=CCC=O", "bond_dissociation_enthalpy_kj_per_mol": 487.8}

**NCc1cccc(C=CCCc2ccccc2)c1**

{"bond": "C-C", "radicals_formed": "[CH2]C=Cc1cccc(CN)c1 + benzyl radical, [CH2]c1ccccc1", "bond_dissociation_enthalpy_kj_per_mol": 248.5}
{"bond": "C-N", "radicals_formed": "amino radical, [NH2] + [CH2]c1cccc(C=CCCc2ccccc2)c1", "bond_dissociation_enthalpy_kj_per_mol": 311.0}
{"bond": "C-H", "radicals_formed": "NCc1cccc(C=C[CH]Cc2ccccc2)c1 + hydrogen atom, [H]", "bond_dissociation_enthalpy_kj_per_mol": 338.6}
{"bond": "C-H", "radicals_formed": "N[CH]c1cccc(C=CCCc2ccccc2)c1 + hydrogen atom, [H]", "bond_dissociation_enthalpy_kj_per_mol": 338.8}
{"bond": "C-H", "radicals_formed": "NCc1cccc(C=CC[CH]c2ccccc2)c1 + hydrogen atom, [H]", "bond_dissociation_enthalpy_kj_per_mol": 372.3}
{"bond": "C-C", "radicals_formed": "[CH2]N + [c]1cccc(C=CCCc2ccccc2)c1", "bond_dissociation_enthalpy_kj_per_mol": 400.4}
{"bond": "N-H", "radicals_formed": "[NH]Cc1cccc(C=CCCc2ccccc2)c1 + hydrogen atom, [H]", "bond_dissociation_enthalpy_kj_per_mol": 419.9}
{"bond": "C-H", "radicals_formed": "NCc1cccc([C]=CCCc2ccccc2)c1 + hydrogen atom, [H]", "bond_dissociation_enthalpy_kj_per_mol": 426.0}
{"bond": "C-C", "radicals_formed": "[CH]=Cc1cccc(CN)c1 + [CH2]Cc1ccccc1", "bond_dissociation_enthalpy_kj_per_mol": 432.6}
{"bond": "C-C", "radicals_formed": "[CH2]CC=Cc1cccc(CN)c1 + phenyl radical, [c]1ccccc1", "bond_dissociation_enthalpy_kj_per_mol": 435.1}
{"bond": "C-H", "radicals_formed": "NCc1cccc(C=[C]CCc2ccccc2)c1 + hydrogen atom, [H]", "bond_dissociation_enthalpy_kj_per_mol": 449.2}
{"bond": "C-H", "radicals_formed": "NCc1c[c]cc(C=CCCc2ccccc2)c1 + hydrogen atom, [H]", "bond_dissociation_enthalpy_kj_per_mol": 469.8}
{"bond": "C-H", "radicals_formed": "NCc1cccc(C=CCCc2c[c]ccc2)c1 + hydrogen atom, [H]", "bond_dissociation_enthalpy_kj_per_mol": 470.9}
{"bond": "C-H", "radicals_formed": "NCc1[c]c(C=CCCc2ccccc2)ccc1 + hydrogen atom, [H]", "bond_dissociation_enthalpy_kj_per_mol": 471.0}
{"bond": "C-H", "radicals_formed": "NCc1cccc(C=CCCc2[c]cccc2)c1 + hydrogen atom, [H]", "bond_dissociation_enthalpy_kj_per_mol": 471.2}
{"bond": "C-H", "radicals_formed": "NCc1[c]ccc(C=CCCc2ccccc2)c1 + hydrogen atom, [H]", "bond_dissociation_enthalpy_kj_per_mol": 471.4}
{"bond": "C-H", "radicals_formed": "NCc1cccc(C=CCCc2cc[c]cc2)c1 + hydrogen atom, [H]", "bond_dissociation_enthalpy_kj_per_mol": 472.4}
{"bond": "C-H", "radicals_formed": "NCc1cc[c]c(C=CCCc2ccccc2)c1 + hydrogen atom, [H]", "bond_dissociation_enthalpy_kj_per_mol": 472.6}
{"bond": "C-C", "radicals_formed": "NCc1c[c]ccc1 + [CH]=CCCc1ccccc1", "bond_dissociation_enthalpy_kj_per_mol": 492.0}